Calculated positions (Å) and forces (eV/Å, ±0.009), distorted molecules. Atoms in the order of the SMILES, hydrogens last

# CC(C)(C)c1ccc(O)[nH]1

Energy above the relaxed shape: 7.274 eV

23
positions, forces
C -1.542 -1.481 0.877 -0.877 2.674 -3.383
C -0.139 -0.804 0.964 -7.430 6.082 -4.092
C -0.094 0.113 2.154 8.580 0.314 -7.344
C 0.765 -1.763 0.753 10.776 -6.616 0.143
C -0.150 0.194 -0.383 2.334 0.677 0.698
C -1.058 0.527 -1.487 8.667 -1.528 7.072
C -0.465 1.440 -2.175 5.413 8.043 -7.036
C 0.919 1.833 -1.820 -3.847 -6.281 6.936
O 2.006 2.544 -2.081 -1.699 1.534 -4.017
N 1.094 1.015 -0.528 -9.031 0.609 -6.697
H -1.669 -2.097 1.701 -0.292 -1.778 1.217
H -1.613 -2.008 -0.239 -0.210 1.161 3.212
H -2.328 -0.617 1.018 1.176 -1.767 -0.702
H 0.979 0.584 2.115 -1.765 -0.871 0.622
H -0.685 0.852 2.158 -4.769 5.306 -0.635
H -0.223 -0.400 2.900 -0.908 -5.298 8.363
H 0.898 -2.482 -0.177 -1.333 1.899 1.522
H 0.858 -2.497 1.642 -0.376 0.909 -1.061
H 1.985 -1.337 0.770 -3.143 -0.771 0.015
H -1.919 0.201 -1.477 -8.355 -3.083 -0.431
H -0.838 1.998 -3.106 0.073 -1.139 1.417
H 1.634 2.814 -2.992 2.104 0.440 1.317
H 1.936 1.063 -0.175 4.910 -0.515 2.862

# N#CC[C@H]1CC[C@H]1c1ccc([N+](=O)[O-])cc1

Energy above the relaxed shape: 2.144 eV

28
positions, forces
N -0.946 -2.214 2.867 0.037 0.028 -0.016
C -0.059 -1.565 2.506 -0.056 -0.042 0.023
C 1.020 -0.690 2.051 -0.003 0.017 -0.037
C 0.576 0.764 2.030 0.030 -0.002 -0.006
C 1.558 1.818 1.481 -0.030 -0.001 0.005
C 0.350 2.539 0.846 -0.001 0.004 -0.002
C -0.479 1.238 0.971 -0.054 -0.019 0.031
C -0.554 0.369 -0.253 -1.102 -0.656 0.622
C -1.535 -0.627 -0.312 0.856 1.241 0.509
C -1.623 -1.489 -1.394 -5.048 -2.452 3.395
C -0.905 -1.543 -2.429 10.850 8.703 -2.435
N -0.788 -2.254 -3.578 -1.582 -2.548 -1.371
O 0.049 -2.125 -4.459 0.011 0.449 0.585
O -1.688 -3.082 -3.585 -0.887 -1.670 -1.238
C 0.278 -0.376 -2.407 -2.655 -1.989 0.876
C 0.347 0.480 -1.315 0.283 -0.837 -1.547
H 1.329 -1.011 1.055 0.001 -0.004 0.012
H 1.873 -0.813 2.719 0.011 0.003 0.008
H 0.227 1.053 3.021 0.000 -0.003 -0.013
H 2.156 2.367 2.203 0.012 0.004 0.001
H 2.217 1.388 0.727 0.005 -0.007 -0.002
H -0.045 3.308 1.506 -0.003 0.001 -0.003
H 0.469 2.961 -0.149 0.010 0.012 -0.011
H -1.484 1.356 1.376 0.028 -0.003 -0.010
H -2.236 -0.731 0.505 0.005 -0.052 -0.075
H -2.376 -2.258 -1.447 -0.682 -0.094 0.783
H 0.966 -0.298 -3.233 -0.074 -0.101 -0.055
H 1.109 1.245 -1.305 0.039 0.019 -0.029